Calculated isomers (isolated molecules, 298.15 K)

C4H8FNO3 (±0.8 kJ/mol)

isomer: relative enthalpy (kJ/mol)
- NC(=O)C[C@H](O)[C@@H](O)F: 3
- NC(=O)C[C@H](O)[C@H](O)F: 0

C14H31N3OSSi (±1.3 kJ/mol)

- CN[C@H]1C[C@@H]2N([Si](C)(C)C)[C@H](NO)[C@@H](C(C)C)[C@@]2(S)C1: 44
- CN[C@H]1C[C@H]2N([Si](C)(C)C)[C@@H](NO)[C@@H](C(C)C)[C@]2(S)C1: 41
- CN[C@H]1C[C@@H]2N([Si](C)(C)C)[C@H](NO)[C@H](C(C)C)[C@@]2(S)C1: 37
- CN[C@H]1C[C@H]2N([Si](C)(C)C)[C@@H](NO)[C@@H](C(C)C)[C@@]2(S)C1: 0

C9H12F3NO2 (±1 kJ/mol)

- CC(=O)N[C@H]1CCC(=O)[C@H](C(F)(F)F)C1: 3
- CC(=O)N[C@H]1CCC(=O)[C@@H](C(F)(F)F)C1: 0

C12H23ClF3N2OP (±1.3 kJ/mol)

- CP(C)NN[C@]1(OC(F)(F)F)CC(C)(C)C[C@](C)(Cl)C1: 1
- CP(C)NN[C@]1(OC(F)(F)F)CC(C)(C)C[C@@](C)(Cl)C1: 0

C5H13N3O (±0.8 kJ/mol)

- CO[C@H]1CCN[C@H]1NN: 2
- CO[C@H]1CCN[C@@H]1NN: 0

C4H7NO (±0.7 kJ/mol)

- C=C[C@H]1O[C@@H]1N: 1
- C=C[C@H]1O[C@H]1N: 0

C13H17NO4S (±1.2 kJ/mol)

- NC[C@H]1[C@H]2OCOC[C@@H]2[C@H]1S(=O)(=O)c1ccccc1: 65
- NC[C@H]1[C@H]2OCOC[C@@H]2[C@@H]1S(=O)(=O)c1ccccc1: 62
- NC[C@H]1[C@H]2OCOC[C@H]2[C@H]1S(=O)(=O)c1ccccc1: 38
- NC[C@H]1[C@H]2OCOC[C@H]2[C@@H]1S(=O)(=O)c1ccccc1: 0

C7H13OP (±1.7 kJ/mol)

- CO[C@H]1[C@H]2[C@@H]1[C@H]2P(C)C: 200
- CP(C)C1=C[C@H]1CCO: 172
- C1CC(C[P@H][C@H]2CO2)C1: 164
- C#CCCOCP(C)C: 151
- COCC=C=CP(C)C: 140
- C#CC[C@H](O)CP(C)C: 94
- CC#CC[C@H](O)P(C)C: 91
- CP(C)/C=C/[C@H]1C[C@H]1O: 81
- CC(=O)C[P@H]CC1CC1: 32
- C=C[C@H](C=O)CP(C)C: 17
- C=CC[C@H](C=O)P(C)C: 13
- C/C=C/[C@H](C=O)P(C)C: 0